Electron affinities of radicals, computed (isolated molecules, 298.15 K, ±2 kJ/mol)

radical: anion, electron affinity (kJ/mol)
[CH2]C(=O)NC(C)CCS: [CH2-]C(=O)NC(C)CCS, 162
CC(=O)[N]C(C)CCS: CC(=O)[N-]C(C)CCS, 294
CC(=O)NC(C)CC[S]: CC(=O)NC(C)CC[S-], 256
[CH2]C(=O)NCCC(C)C: [CH2-]C(=O)NCCC(C)C, 154
CC(=O)[N]CCC(C)C: CC(=O)[N-]CCC(C)C, 258
[CH2]C(=O)NCCC(C)F: [CH2-]C(=O)NCCC(C)F, 171
CC(=O)[N]CCC(C)F: CC(=O)[N-]CCC(C)F, 278
[CH2]C(=O)NCCC(C)N: [CH2-]C(=O)NCCC(C)N, 167
CC(=O)[N]CCC(C)N: CC(=O)[N-]CCC(C)N, 273
[CH2]C(=O)NCCC(C)O: [CH2-]C(=O)NCCC(C)O, 187
CC(=O)[N]CCC(C)O: CC(=O)[N-]CCC(C)O, 297
CC(=O)NCCC(C)[O]: CC(=O)NCCC(C)[O-], 278
[CH2]C(=O)OC(C)CCS: [CH2-]C(=O)OC(C)CCS, 204
CC(=O)OC(C)CC[S]: CC(=O)OC(C)CC[S-], 211
[CH2]C(=O)OCCC(C)F: [CH2-]C(=O)OCCC(C)F, 192
[CH2]C(=O)OCCC(C)N: [CH2-]C(=O)OCCC(C)N, 190
CC(=O)OCCC(C)[NH]: CC(=O)OCCC(C)[NH-], 109